Calculated geometry and vibrations of O=[N+]([O-])c1ccc2ccc(C(F)(F)F)nc2c1, C10H5F3N2O2 (isolated molecules, Å, at the energy minimum):

Vibrational wavenumbers, cm⁻¹: 13, 41, 78, 97, 115, 207, 213, 248, 278, 343, 361, 367, 420, 445, 482, 527, 539, 585, 591, 599, 626, 647, 706, 752, 762, 789, 799, 834, 837, 874, 942, 954, 969, 990, 1002, 1086, 1124, 1156, 1158, 1212, 1215, 1226, 1265, 1312, 1358, 1370, 1384, 1424, 1464, 1491, 1548, 1593, 1630, 1646, 1673, 3192, 3193, 3234, 3240, 3241
Zero-point energy: 374 kJ/mol
Entropy at 298.15 K (vibrations below 60 cm^-1 counted as 60): 478.4 J/(mol K)
Rotational constants (GHz): 1.149, 0.231, 0.199

22
C10H5F3N2O2
O 1.7495 3.5022 1.9222
N 2.3833 2.8964 1.0741
O 3.5083 3.1880 0.6951
C 1.7492 1.7216 0.4548
C 2.4763 1.0103 -0.5211
C 1.8973 -0.0834 -1.1036
C 0.5927 -0.4929 -0.7311
C -0.0488 -1.6151 -1.2993
C -1.3096 -1.9499 -0.8842
C -1.9168 -1.1465 0.1050
C -3.3102 -1.4650 0.6082
F -3.8092 -2.5453 -0.0042
F -3.3076 -1.7111 1.9163
F -4.1478 -0.4549 0.3850
N -1.3658 -0.0976 0.6612
C -0.1140 0.2405 0.2540
C 0.4904 1.3720 0.8511
H 3.4673 1.3424 -0.7847
H 2.4313 -0.6485 -1.8550
H 0.4616 -2.1981 -2.0537
H -1.8340 -2.7997 -1.2908
H -0.0432 1.9346 1.6006